**Computed conformers (isolated molecules, atoms numbered as in the SMILES, hydrogens last, ±0.1 kcal/mol)**

S/C(=N/c1nnns1)[C@H]1COC[C@H]2CCS[C@H]2C1

conformer	shape	relative energy (kcal/mol)
1	H19-S1-C2-N3 -4°; C2-N3-C4-N5 -50°; S1-C2-C9-C10 -80°	0.00
2	H19-S1-C2-N3 -5°; C2-N3-C4-N5 -56°; S1-C2-C9-C10 -80°	0.42
3	H19-S1-C2-N3 179°; C2-N3-C4-N5 -45°; S1-C2-C9-C10 -79°	0.74
4	H19-S1-C2-N3 2°; C2-N3-C4-N5 48°; S1-C2-C9-C10 -45°	1.44

S/C(=N\c1nnns1)[C@H]1COC[C@H]2CCS[C@H]2C1

conformer	shape	relative energy (kcal/mol)
1	H19-S1-C2-N3 -1°; C2-N3-C4-N5 2°; S1-C2-C9-C10 122°	0.00
2	H19-S1-C2-N3 1°; C2-N3-C4-N5 -4°; S1-C2-C9-C10 111°	0.00
3	H19-S1-C2-N3 2°; C2-N3-C4-N5 -6°; S1-C2-C9-C10 123°	0.99
4	H19-S1-C2-N3 -2°; C2-N3-C4-N5 2°; S1-C2-C9-C10 -87°	1.03
5	H19-S1-C2-N3 -3°; C2-N3-C4-N5 5°; S1-C2-C9-C10 -81°	1.04

CC/C(O)=C/N

conformer	shape	relative energy (kcal/mol)
1	C1-C2-C3-O4 -62°; C2-C3-O4-H12 179°; C3-C5-N6-H14 120°	0.00
2	C1-C2-C3-O4 179°; C2-C3-O4-H12 -12°; C3-C5-N6-H14 -17°	2.96